Computed conformers (gas phase, atoms numbered as in the SMILES, hydrogens last, from a machine-learned potential, ±0.004 eV)

**C#CC[C@@H]1CC[C@H]([SiH3])C1=O**

| conformer | shape | energy above the lowest (eV) |
| --- | --- | --- |
| 1 | C2-C3-C4-C5 54° | 0.000 |
| 2 | C2-C3-C4-C5 -64° | 0.002 |
| 3 | C2-C3-C4-C5 -65° | 0.059 |
| 4 | C2-C3-C4-C5 -164° | 0.113 |
| 5 | C2-C3-C4-C5 178° | 0.139 |

**CC(C)COC(=O)NCCl**

| conformer | shape | energy above the lowest (eV) |
| --- | --- | --- |
| 1 | C1-C2-C4-O5 -60°; C2-C4-O5-C6 -84°; C4-O5-C6-O7 -2°; O5-C6-N8-C9 166°; C6-N8-C9-Cl10 -84° | 0.000 |
| 2 | C1-C2-C4-O5 62°; C2-C4-O5-C6 104°; C4-O5-C6-O7 3°; O5-C6-N8-C9 -165°; C6-N8-C9-Cl10 84° | 0.027 |
| 3 | C1-C2-C4-O5 -175°; C2-C4-O5-C6 -175°; C4-O5-C6-O7 -2°; O5-C6-N8-C9 -18°; C6-N8-C9-Cl10 -74° | 0.039 |
| 4 | C1-C2-C4-O5 -64°; C2-C4-O5-C6 105°; C4-O5-C6-O7 5°; O5-C6-N8-C9 18°; C6-N8-C9-Cl10 75° | 0.041 |
| 5 | C1-C2-C4-O5 -59°; C2-C4-O5-C6 -84°; C4-O5-C6-O7 -1°; O5-C6-N8-C9 17°; C6-N8-C9-Cl10 77° | 0.047 |

**N#C[C@@](N)(CB(O)O)C(N)=O**

| conformer | shape | energy above the lowest (eV) |
| --- | --- | --- |
| 1 | C2-C3-N4-H12 49°; C2-C3-C5-B6 177°; C3-C5-B6-O7 107°; C5-B6-O7-H16 179°; C5-B6-O8-H17 3°; hydrogen bond O8-H···O11 1.94 Å | 0.000 |
| 2 | C2-C3-N4-H12 54°; C2-C3-C5-B6 168°; C3-C5-B6-O7 31°; C5-B6-O7-H16 -177°; C5-B6-O8-H17 -179°; hydrogen bond N4-H···O7 2.22 Å | 0.160 |
| 3 | C2-C3-N4-H12 -47°; C2-C3-C5-B6 -57°; C3-C5-B6-O7 -28°; C5-B6-O7-H16 177°; C5-B6-O8-H17 177°; hydrogen bond N4-H···O7 2.13 Å | 0.173 |
| 4 | C2-C3-N4-H12 82°; C2-C3-C5-B6 65°; C3-C5-B6-O7 112°; C5-B6-O7-H16 -178°; C5-B6-O8-H17 174° | 0.225 |